# Proton affinities (computed, isolated molecules, 298.15 K, ±0.5 kcal/mol)

## C=CCNCOC

ion formed	atom	proton affinity (kcal/mol)
C=CC[NH2+]COC	N	221.8

## O=C(O)c1cccc(NCc2ccccc2)c1

ion formed	atom	proton affinity (kcal/mol)
O=C(O)c1cccc([NH2+]Cc2ccccc2)c1	N	220.1
OC(=[OH+])c1cccc(NCc2ccccc2)c1	O	206.6

## Fc1ccc(-c2cnco2)cc1

ion formed	atom	proton affinity (kcal/mol)
Fc1ccc(-c2c[nH+]co2)cc1	N	213.7

## CCCC=NCOC

ion formed	atom	proton affinity (kcal/mol)
CCCC=[NH+]COC	N	225.9
CCCC=NC[OH+]C	O	198.0

## N#CC1CCCC([N+](=O)[O-])N1

ion formed	atom	proton affinity (kcal/mol)
N#CC1CCCC([N+](=O)[O-])[NH2+]1	N	197.6
[NH+]#CC1CCCC([N+](=O)[O-])N1	N	192.3

## CC(=O)Oc1cnc(Cl)nc1

ion formed	atom	proton affinity (kcal/mol)
CC(=O)Oc1cnc(Cl)[nH+]c1	N	210.2
CC(=[OH+])Oc1cnc(Cl)nc1	O	184.7

## CC1CCC(C(=O)O)CC1

ion formed	atom	proton affinity (kcal/mol)
CC1CCC(C(O)=[OH+])CC1	O	197.2